Computed positions (Å) and forces (kcal/mol/Å, ±0.2), one bond to hydrogen stretched or pressed. Atoms in the order of the SMILES, hydrogens last

molecule,bond,relaxed length (Å),length (Å),"force on H, away from its neighbour (kcal/mol/Å)",energy above the relaxed shape (kcal/mol)
NC/C=C\[C@H](O)S,C2–H10,1.092,1.311,-86.5,11.7

NC/C=C\[C@H](O)S:

atom x y z Fx Fy Fz
N1 0.671 -1.166 1.359 -4.7 -4.8 -3.6
C2 -0.103 -1.604 0.181 -22.8 -67.2 13.0
C3 -1.248 -0.660 -0.067 -3.7 -4.1 1.4
C4 -1.092 0.611 -0.447 1.7 -0.5 -0.3
C5 0.260 1.233 -0.686 0.4 -0.2 -0.1
O6 0.908 1.582 0.518 -0.2 -0.3 -0.1
S7 0.008 2.716 -1.687 0.4 0.0 0.0
H8 0.081 -1.195 2.183 0.2 0.5 -0.6
H9 1.438 -1.804 1.528 0.2 0.1 -0.4
H10 -0.563 -2.825 0.307 30.1 80.5 -10.3
H11 0.580 -1.602 -0.668 -1.5 -5.0 0.8
H12 -2.248 -1.028 0.121 0.6 0.3 0.0
H13 -1.961 1.251 -0.546 -0.1 -0.5 0.2
H14 0.886 0.545 -1.260 -0.3 0.4 0.1
H15 0.998 0.740 1.004 0.1 0.6 -0.2
H16 1.307 3.005 -1.818 -0.3 0.0 0.1